Calculated effects of one substituent (isolated molecules, 298.15 K, ±0.02 eV)

Addition of methanol to the carbonyl group with CO:

| substituent | molecule | product | reaction enthalpy (eV) |
| --- | --- | --- | --- |
| 2-furyl | [N-]=[N+]=CC(=O)Cc1ccco1 | COC(O)(C=[N+]=[N-])Cc1ccco1 | -0.046 |
| 4-aminophenyl | [N-]=[N+]=CC(=O)Cc1ccc(N)cc1 | COC(O)(C=[N+]=[N-])Cc1ccc(N)cc1 | -0.044 |
| cyanomethyl | N#CCCC(=O)C=[N+]=[N-] | COC(O)(C=[N+]=[N-])CCC#N | 0.002 |
| hydroxy | [N-]=[N+]=CC(=O)CO | COC(O)(C=[N+]=[N-])CO | -0.140 |
| 4-fluorophenyl | [N-]=[N+]=CC(=O)Cc1ccc(F)cc1 | COC(O)(C=[N+]=[N-])Cc1ccc(F)cc1 | -0.074 |
| carboxy | [N-]=[N+]=CC(=O)CC(=O)O | COC(O)(C=[N+]=[N-])CC(=O)O | -0.162 |
| dimethylphosphino | CP(C)CC(=O)C=[N+]=[N-] | COC(O)(C=[N+]=[N-])CP(C)C | -0.013 |
| 2-hydroxyethyl | [N-]=[N+]=CC(=O)CCCO | COC(O)(C=[N+]=[N-])CCCO | -0.035 |

Bond dissociation enthalpy:

| substituent | molecule | product | bond dissociation enthalpy (eV) |
| --- | --- | --- | --- |
| methoxymethyl | COCCSSCC(N)=O | [CH2]COC + NC(=O)CS[S] | 2.642 |
| amino | NCSSCC(N)=O | [CH2]N + NC(=O)CS[S] | 2.379 |
| fluoro | NC(=O)CSSCF | NC(=O)CS[S] + [CH2]F | 2.620 |
| formyl | NC(=O)CSSCC=O | NC(=O)CS[S] + [CH2]C=O | 2.341 |
| silyl | NC(=O)CSSC[SiH3] | NC(=O)CS[S] + [CH2][SiH3] | 2.490 |
| H | CSSCC(N)=O | [CH3] + NC(=O)CS[S] | 2.587 |

| substituent | molecule | product | bond dissociation enthalpy (eV) |
| --- | --- | --- | --- |
| azido | [N-]=[N+]=NCC(O)CCO | [N-]=[N+]=NC[CH]CCO + [OH] | 4.218 |
| cyano | N#CCC(O)CCO | N#CC[CH]CCO + [OH] | 4.241 |
| carboxy | O=C(O)CC(O)CCO | O=C(O)C[CH]CCO + [OH] | 4.183 |
| cyclopropyl | OCCC(O)CC1CC1 | OCC[CH]CC1CC1 + [OH] | 4.225 |
| carbamoyl | NC(=O)CC(O)CCO | NC(=O)C[CH]CCO + [OH] | 4.237 |
| hydroxy | OCCC(O)CO | OC[CH]CCO + [OH] | 4.215 |
| benzyl | OCCC(O)CCc1ccccc1 | OCC[CH]CCc1ccccc1 + [OH] | 4.243 |
| methoxycarbonyl | COC(=O)CC(O)CCO | COC(=O)C[CH]CCO + [OH] | 4.238 |